## Enthalpies of isomers (computed, isolated molecules, 298.15 K)

### C10H19NO2 (±0.2 kcal/mol)

isomer,enthalpy above the lowest of these (kcal/mol)
CN(C)[C@]12CCOC[C@H]1C[C@@H]2CO,0.0
CN(C)[C@]12CCOC[C@H]1C[C@H]2CO,1.1
CN(C)[C@]12CCOC[C@@H]1C[C@H]2CO,17.4
CN(C)[C@]12CCOC[C@@H]1C[C@@H]2CO,18.9

### C9H5N5 (±0.6 kcal/mol)

isomer,enthalpy above the lowest of these (kcal/mol)
c1cnc2ncc3ncnnc3c2c1,0.0
c1cnc2nnc3ncncc3c2c1,2.8
c1cc2nnc3ncncc3c2cn1,3.3

### C14H12F2O (±0.7 kcal/mol)

isomer,enthalpy above the lowest of these (kcal/mol)
Cc1cccc(Oc2ccccc2C(F)F)c1,0.0
FC(F)[C@H](Oc1ccccc1)c1ccccc1,2.3
Fc1ccc(COCc2ccc(F)cc2)cc1,10.9

### C9H10FNO (±0.5 kcal/mol)

isomer,enthalpy above the lowest of these (kcal/mol)
NC(=O)CCc1cccc(F)c1,0.0
NC[C@H](C=O)c1ccc(F)cc1,24.4
N=C(CF)OCc1ccccc1,26.1
COc1cc(F)nc(C2CC2)c1,38.6
OC[C@H]1CN1c1ccc(F)cc1,47.6